**Bonds broken and formed (calculated, gas phase, 298.15 K, bond dissociation enthalpies in kcal/mol, ±0.5 kcal/mol)**

COC(=O)CC#CC(F)F + hydrogen peroxide, OO → COC(=O)CC#CO + OC(F)F; broken C-C in COC(=O)CC#CC(F)F 123.6, O-O in hydrogen peroxide, OO 50.1; formed C-O in COC(=O)CC#CO 122.1, C-O in OC(F)F 111.9; ΔH 173.7 - 234.0 = -60.3 kcal/mol

Cc1cc(CN)no1 + hydrogen, [H][H] → ammonia, N + Cc1cc(C)on1; broken N-C in Cc1cc(CN)no1 76.3, H-H in hydrogen, [H][H] 104.1; formed N-H in ammonia, N 107.2, C-H in Cc1cc(C)on1 93.3; ΔH 180.4 - 200.5 = -20.1 kcal/mol

O=C(CCF)ON=CO + water, O → OCCF + O=CON=CO; broken C-C in O=C(CCF)ON=CO 92.9, O-H in water, O 118.6; formed C-O in OCCF 95.5, C-H in O=CON=CO 99.5; ΔH 211.5 - 195.0 = 16.5 kcal/mol